**Conformers (calculated, gas phase, atoms numbered as in the SMILES, hydrogens last, ±0.1 kcal/mol)**

**CC(=O)O[C@H]1CCC[C@@H]1F**

conformer,shape,energy above the lowest (kcal/mol)
1,C1-C2-O4-C5 -180°; C2-O4-C5-C6 83°,0.00
2,C1-C2-O4-C5 -179°; C2-O4-C5-C6 167°,0.03
3,C1-C2-O4-C5 -180°; C2-O4-C5-C6 75°,0.12
4,C1-C2-O4-C5 -177°; C2-O4-C5-C6 164°,0.28
5,C1-C2-O4-C5 178°; C2-O4-C5-C6 -68°,1.00

**CO[C@H]1COC(=O)[C@H]1c1ccccc1**

conformer,shape,energy above the lowest (kcal/mol)
1,C1-O2-C3-C4 153°; C6-C8-C9-C10 -144°,0.00
2,C1-O2-C3-C4 82°; C6-C8-C9-C10 38°,0.68
3,C1-O2-C3-C4 171°; C6-C8-C9-C10 67°,1.48
4,C1-O2-C3-C4 -61°; C6-C8-C9-C10 -29°,1.96
5,C1-O2-C3-C4 82°; C6-C8-C9-C10 -35°,2.18

**CO[C@H]1COC(=O)[C@@H]1c1ccccc1**

conformer,shape,energy above the lowest (kcal/mol)
1,C1-O2-C3-C4 166°; C6-C8-C9-C10 124°,0.00
2,C1-O2-C3-C4 79°; C6-C8-C9-C10 162°,0.53
3,C1-O2-C3-C4 76°; C6-C8-C9-C10 -27°,0.60
4,C1-O2-C3-C4 74°; C6-C8-C9-C10 -133°,1.35
5,C1-O2-C3-C4 -56°; C6-C8-C9-C10 -18°,1.62

**O=C(Oc1nc[nH]n1)[C@]12N[C@H]1CCC[C@H]1CCC[C@H]12**

conformer,shape,energy above the lowest (kcal/mol)
1,O1-C2-O3-C4 3°; C2-O3-C4-N5 84°; O1-C2-C9-N10 4°; hydrogen bond N10-H···O1 2.26 Å,0.00
2,O1-C2-O3-C4 -8°; C2-O3-C4-N5 -82°; O1-C2-C9-N10 -172°,1.21
3,O1-C2-O3-C4 -3°; C2-O3-C4-N5 -86°; O1-C2-C9-N10 14°; hydrogen bond N10-H···O1 2.24 Å,1.42
4,O1-C2-O3-C4 1°; C2-O3-C4-N5 84°; O1-C2-C9-N10 4°; hydrogen bond N10-H···O1 2.27 Å,2.16
5,O1-C2-O3-C4 147°; C2-O3-C4-N5 -39°; O1-C2-C9-N10 -6°; hydrogen bond N10-H···O1 2.22 Å,3.85

**O=C(Oc1nc[nH]n1)[C@]12N[C@H]1CCC[C@@H]1CCC[C@H]12**

conformer,shape,energy above the lowest (kcal/mol)
1,O1-C2-O3-C4 0°; C2-O3-C4-N5 86°; O1-C2-C9-N10 2°; hydrogen bond N10-H···O1 2.29 Å,0.00
2,O1-C2-O3-C4 -6°; C2-O3-C4-N5 -85°; O1-C2-C9-N10 2°; hydrogen bond N10-H···O1 2.29 Å,0.02
3,O1-C2-O3-C4 3°; C2-O3-C4-N5 86°; O1-C2-C9-N10 15°; hydrogen bond N10-H···O1 2.29 Å,1.56
4,O1-C2-O3-C4 153°; C2-O3-C4-N5 -47°; O1-C2-C9-N10 -5°; hydrogen bond N10-H···O1 2.23 Å,3.08

**O=C(Oc1nc[nH]n1)[C@]12N[C@H]1CCC[C@@H]1CCC[C@@H]12**

conformer,shape,energy above the lowest (kcal/mol)
1,O1-C2-O3-C4 3°; C2-O3-C4-N5 84°; O1-C2-C9-N10 21°; hydrogen bond N10-H···O1 2.25 Å,0.00
2,O1-C2-O3-C4 2°; C2-O3-C4-N5 86°; O1-C2-C9-N10 -148°,0.37